## Reaction enthalpies from bond strengths, computed (isolated molecules, 298.15 K, bond dissociation enthalpies in kcal/mol, machine-learned potential, ±0.5 kcal/mol)

CC(=O)C1NC(=O)NC1=O + Cl (hydrogen chloride) → O=C1NC(=O)C(C(=O)CCl)N1 + [H][H] (hydrogen); broken C-H in CC(=O)C1NC(=O)NC1=O 96.1, Cl-H in Cl (hydrogen chloride) 103.0; formed C-Cl in O=C1NC(=O)C(C(=O)CCl)N1 74.4, H-H in [H][H] (hydrogen) 104.1; ΔH 199.1 - 178.5 = 20.6 kcal/mol

CC(=O)OC1NC(=O)NC1=O + ClCl (chlorine) → O=C1NC(=O)C(Cl)N1 + CC(=O)OCl; broken C-O in CC(=O)OC1NC(=O)NC1=O 74.8, Cl-Cl in ClCl (chlorine) 57.8; formed C-Cl in O=C1NC(=O)C(Cl)N1 66.8, O-Cl in CC(=O)OCl 47.0; ΔH 132.6 - 113.8 = 18.8 kcal/mol

CC(C)C1NC(=O)NC1=O + Cl (hydrogen chloride) → CC(C)Cl + O=C1CNC(=O)N1; broken C-C in CC(C)C1NC(=O)NC1=O 75.5, Cl-H in Cl (hydrogen chloride) 103.0; formed C-Cl in CC(C)Cl 85.3, C-H in O=C1CNC(=O)N1 84.9; ΔH 178.5 - 170.2 = 8.3 kcal/mol